**Geometry (computed, gas phase, Å, at the energy minimum)**

**C=CCN/C=C\C(N)=O, C6H10N2O**

Rotational constants (GHz): 4.480, 0.681, 0.606

19
C6H10N2O
C 2.9119 2.2753 -0.3087
C 1.9881 1.5400 -0.9229
C 1.7339 0.1006 -0.5983
N 0.3684 -0.1037 -0.1709
C -0.3726 -1.1606 -0.5438
C -1.5973 -1.4887 -0.0499
C -2.2230 -0.7032 0.9978
N -3.4407 -1.1444 1.4424
O -1.7024 0.2940 1.5051
H 3.5344 1.8523 0.4688
H 3.0705 3.3124 -0.5644
H 1.3584 1.9776 -1.6886
H 2.4431 -0.2289 0.1667
H 1.8963 -0.5181 -1.4835
H -0.0223 0.4451 0.5881
H 0.0685 -1.7789 -1.3173
H -2.1000 -2.3560 -0.4482
H -3.9638 -1.7989 0.8928
H -3.9514 -0.5158 2.0349

**CC(=O)NC[C@@](N)(Br)C#N, C5H8BrN3O**

Rotational constants (GHz): 1.736, 0.515, 0.447

18
C5H8BrN3O
C -0.3957 2.3496 -1.4663
C -0.3296 1.5050 -0.2232
O 0.1982 1.8926 0.8052
N -0.8948 0.2675 -0.3173
C -0.8289 -0.6542 0.7835
C 0.4505 -1.5029 0.7653
N 1.6028 -0.7100 0.7346
Br 0.2809 -2.6861 2.4047
C 0.4416 -2.4439 -0.3600
N 0.3955 -3.1387 -1.2833
H -1.1164 1.9805 -2.1922
H -0.6482 3.3664 -1.1808
H 0.5925 2.3622 -1.9231
H -1.2438 -0.0472 -1.2044
H -0.8318 -0.0831 1.7091
H -1.6896 -1.3166 0.7707
H 1.5530 0.0846 1.3566
H 2.4637 -1.2257 0.8210

**CC(=O)OCC(=C=O)OC(F)(F)F, C6H5F3O4**

Rotational constants (GHz): 1.146, 0.601, 0.490

18
C6H5F3O4
C 0.2521 -2.8188 -0.4399
C -0.2149 -1.4648 -0.8718
O 0.0699 -0.9182 -1.9091
O -0.9996 -0.8941 0.0618
C -1.4343 0.4358 -0.2823
C -0.3643 1.4590 -0.2092
C 0.3689 1.8166 -1.2574
O 1.0086 2.1412 -2.1620
O -0.1617 2.1714 0.9838
C 0.8492 1.7119 1.7617
F 0.6847 0.4396 2.1123
F 2.0301 1.8038 1.1507
F 0.8767 2.4538 2.8503
H 0.7716 -3.3003 -1.2602
H 0.9251 -2.7045 0.4084
H -0.5924 -3.4205 -0.1139
H -1.8729 0.4129 -1.2764
H -2.1969 0.6751 0.4532

**O=Cc1cc(CCO)n[nH]1, C6H8N2O2**

Rotational constants (GHz): 4.578, 0.653, 0.583

18
C6H8N2O2
O -1.7913 0.1335 3.8372
C -0.8262 0.6168 3.2840
C -0.5217 0.3725 1.8785
C 0.4994 0.8135 1.0573
C 0.2414 0.2224 -0.1943
C 1.0181 0.3501 -1.4674
C 0.7952 -0.8138 -2.4229
O -0.5188 -0.8486 -2.9394
N -0.8650 -0.5279 -0.1372
N -1.3057 -0.4214 1.1182
H -0.1227 1.2725 3.8176
H 1.3135 1.4629 1.3271
H 2.0798 0.4202 -1.2236
H 0.7407 1.2765 -1.9746
H 1.4577 -0.7088 -3.2799
H 1.0418 -1.7535 -1.9188
H -1.1035 -0.9613 -2.1822
H -2.1327 -0.9056 1.4206

**N#C[C@@H]1NC[C@@H](C(=O)Nc2nccc3c2CC3)CS1, C13H14N4OS**

Rotational constants (GHz): 1.128, 0.132, 0.127

33
C13H14N4OS
N 3.6142 0.0726 6.2497
C 3.1235 -0.1451 5.2264
C 2.4704 -0.4001 3.9413
N 2.5384 0.7695 3.1046
C 1.9571 0.5557 1.7876
C 0.4821 0.1223 1.7868
C 0.0687 -0.1175 0.3463
O 0.5807 -0.9979 -0.3199
N -0.8896 0.7294 -0.1251
C -1.4550 0.7571 -1.4057
N -2.3629 1.7311 -1.5429
C -2.9991 1.8819 -2.7086
C -2.7963 1.0858 -3.8356
C -1.8529 0.0913 -3.6638
C -1.1718 -0.0905 -2.4669
C -0.3759 -1.2700 -2.9927
C -1.1486 -1.0627 -4.3459
C 0.2884 -1.1727 2.5743
S 0.7716 -0.9981 4.3077
H 2.9979 -1.2111 3.4355
H 2.0959 1.5500 3.5746
H 2.0726 1.4784 1.2199
H 2.5370 -0.2153 1.2766
H -0.1255 0.9088 2.2406
H -1.2664 1.4338 0.4882
H -3.7157 2.6925 -2.7365
H -3.3448 1.2604 -4.7489
H 0.6973 -1.1119 -3.0455
H -0.5693 -2.2134 -2.4904
H -1.7964 -1.8887 -4.6331
H -0.5241 -0.7834 -5.1921
H 0.8590 -1.9746 2.1053
H -0.7601 -1.4679 2.5884

**C=CO[C@@H](/C=C\CCO)c1ccc([N+](=O)[O-])cc1, C13H15NO4**

Rotational constants (GHz): 0.543, 0.246, 0.187

33
C13H15NO4
C -1.9258 -3.1478 2.1327
C -1.0403 -2.3556 1.5380
O -1.1655 -1.9934 0.2284
C -0.2259 -1.0073 -0.1997
C -0.4038 -0.8753 -1.6819
C 0.5038 -1.1745 -2.6160
C 1.8989 -1.6707 -2.3941
C 2.9141 -0.5410 -2.5438
O 2.7097 0.4802 -1.5822
C -0.4771 0.3207 0.4832
C -1.7850 0.7371 0.7330
C -2.0298 1.9687 1.3215
C -0.9476 2.7706 1.6520
N -1.1996 4.0763 2.2749
O -2.3628 4.3924 2.4763
O -0.2311 4.7677 2.5527
C 0.3620 2.3812 1.4237
C 0.5912 1.1432 0.8367
H -1.7726 -3.4323 3.1606
H -2.7901 -3.5195 1.6038
H -0.1682 -1.9661 2.0514
H 0.7854 -1.3409 0.0405
H -1.3775 -0.5094 -1.9873
H 0.2220 -1.0101 -3.6509
H 2.1278 -2.4432 -3.1307
H 2.0123 -2.1159 -1.4069
H 2.8735 -0.1304 -3.5570
H 3.9203 -0.9169 -2.3735
H 1.8432 0.8626 -1.7467
H -2.6081 0.0840 0.4803
H -3.0308 2.3122 1.5280
H 1.1717 3.0345 1.7073
H 1.6058 0.8189 0.6459